## Computed conformers (isolated molecules, atoms numbered as in the SMILES, hydrogens last, ±0.4 kJ/mol)

### COc1ccccc1S

conformer: shape | relative energy (kJ/mol)
- 1: C1-O2-C3-C4 0°; C7-C8-S9-H17 180° | 0.0
- 2: C1-O2-C3-C4 -84°; C7-C8-S9-H17 9° | 12.7

### COc1ccccc1S(C)(=O)=O

- 1: C1-O2-C3-C4 -6°; C7-C8-S9-C10 -119° | 0.0
- 2: C1-O2-C3-C4 -77°; C7-C8-S9-C10 -118° | 2.5

### CS(=O)(=O)c1ccccc1-c1ccccc1

- 1: C1-S2-C5-C6 -124°; C9-C10-C11-C12 60° | 0.0
- 2: C1-S2-C5-C6 21°; C9-C10-C11-C12 120° | 16.8

### CS(=O)(=O)c1ccccc1Br

- 1: C1-S2-C5-C6 113° | 0.0
- 2: C1-S2-C5-C6 0° | 18.2

### CS(=O)(=O)c1ccccc1C(F)(F)F

- 1: C1-S2-C5-C6 -99°; C9-C10-C11-F12 -104° | 0.0
- 2: C1-S2-C5-C6 127°; C9-C10-C11-F12 -98° | 6.6
- 3: C1-S2-C5-C6 24°; C9-C10-C11-F12 -99° | 18.0

### CS(=O)(=O)c1ccccc1CN

- 1: C1-S2-C5-C6 -103°; C9-C10-C11-N12 -93°; C10-C11-N12-H22 51°; hydrogen bond N12-H···O4 2.21 Å | 0.0
- 2: C1-S2-C5-C6 -102°; C9-C10-C11-N12 -87°; C10-C11-N12-H22 -73°; hydrogen bond N12-H···O4 2.29 Å | 2.6
- 3: C1-S2-C5-C6 101°; C9-C10-C11-N12 -13°; C10-C11-N12-H22 -75° | 6.5
- 4: C1-S2-C5-C6 6°; C9-C10-C11-N12 -91°; C10-C11-N12-H22 -66°; hydrogen bond N12-H···O3 2.23 Å | 11.4